Computed bond lengths and angles (isolated molecules, atoms numbered as in the SMILES, hydrogens last)

**CC[C@H](O)C(=O)OCOC(C)=O**

{"bond": "C1-C2", "length_angstrom": 1.520}
{"bond": "C2-C3", "length_angstrom": 1.527}
{"bond": "C3-O4", "length_angstrom": 1.406}
{"bond": "C3-C5", "length_angstrom": 1.510}
{"bond": "C5=O6", "length_angstrom": 1.204}
{"bond": "C5-O7", "length_angstrom": 1.346}
{"bond": "O7-C8", "length_angstrom": 1.417}
{"bond": "C8-O9", "length_angstrom": 1.407}
{"bond": "O9-C10", "length_angstrom": 1.364}
{"bond": "C10-C11", "length_angstrom": 1.495}
{"bond": "C10=O12", "length_angstrom": 1.199}

{"angle": "C1-C2-C3", "value_degrees": 111.3}
{"angle": "C2-C3-O4", "value_degrees": 111.3}
{"angle": "C2-C3-C5", "value_degrees": 110.3}
{"angle": "O4-C3-C5", "value_degrees": 109.2}
{"angle": "C3-C5-O6", "value_degrees": 123.6}
{"angle": "C3-C5-O7", "value_degrees": 111.8}
{"angle": "O6-C5-O7", "value_degrees": 124.6}
{"angle": "C5-O7-C8", "value_degrees": 115.6}
{"angle": "O7-C8-O9", "value_degrees": 110.2}
{"angle": "C8-O9-C10", "value_degrees": 115.4}
{"angle": "O9-C10-C11", "value_degrees": 110.3}
{"angle": "O9-C10-O12", "value_degrees": 123.3}
{"angle": "C11-C10-O12", "value_degrees": 126.5}

**CC[C@H](O)C(=O)OCS**

{"bond": "C1-C2", "length_angstrom": 1.521}
{"bond": "C2-C3", "length_angstrom": 1.527}
{"bond": "C3-O4", "length_angstrom": 1.406}
{"bond": "C3-C5", "length_angstrom": 1.513}
{"bond": "C5=O6", "length_angstrom": 1.208}
{"bond": "C5-O7", "length_angstrom": 1.337}
{"bond": "O7-C8", "length_angstrom": 1.433}
{"bond": "C8-S9", "length_angstrom": 1.796}

{"angle": "C1-C2-C3", "value_degrees": 112.9}
{"angle": "C2-C3-O4", "value_degrees": 111.0}
{"angle": "C2-C3-C5", "value_degrees": 111.1}
{"angle": "O4-C3-C5", "value_degrees": 109.1}
{"angle": "C3-C5-O6", "value_degrees": 123.5}
{"angle": "C3-C5-O7", "value_degrees": 112.4}
{"angle": "O6-C5-O7", "value_degrees": 124.2}
{"angle": "C5-O7-C8", "value_degrees": 115.0}
{"angle": "O7-C8-S9", "value_degrees": 113.9}